Calculated bond dissociation enthalpy by substituent (isolated molecules, 298.15 K, ±0.5 kcal/mol)

substituent,molecule,product,bond dissociation enthalpy (kcal/mol)
trifluoromethoxy,COC(O)(C#N)COC(F)(F)F,CO[C](O)C#N + [CH2]OC(F)(F)F,79.5
hydroxy,COC(O)(C#N)CO,CO[C](O)C#N + [CH2]O,80.9
acetoxy,COC(O)(C#N)COC(C)=O,CO[C](O)C#N + [CH2]OC(C)=O,81.5
ethyl,CCCC(O)(C#N)OC,[CH2]CC + CO[C](O)C#N,82.0
H,COC(C)(O)C#N,CO[C](O)C#N + [CH3],82.2
methoxymethyl,COCCC(O)(C#N)OC,[CH2]COC + CO[C](O)C#N,86.0

substituent,molecule,product,bond dissociation enthalpy (kcal/mol)
benzyl,Nc1cccc(C(=O)CCc2ccccc2)c1,Nc1[c]c(C(=O)CCc2ccccc2)ccc1 + [H],111.9
dimethylamino,CN(C)CC(=O)c1cccc(N)c1,CN(C)CC(=O)c1[c]c(N)ccc1 + [H],112.1
phenyl,Nc1cccc(C(=O)Cc2ccccc2)c1,Nc1[c]c(C(=O)Cc2ccccc2)ccc1 + [H],112.1
cyano,N#CCC(=O)c1cccc(N)c1,N#CCC(=O)c1[c]c(N)ccc1 + [H],112.3
mercapto,Nc1cccc(C(=O)CS)c1,Nc1[c]c(C(=O)CS)ccc1 + [H],112.6
isopropyl,CC(C)CC(=O)c1cccc(N)c1,CC(C)CC(=O)c1[c]c(N)ccc1 + [H],112.7
acetoxy,CC(=O)OCC(=O)c1cccc(N)c1,CC(=O)OCC(=O)c1[c]c(N)ccc1 + [H],112.7
methylsulfonyl,CS(=O)(=O)CC(=O)c1cccc(N)c1,CS(=O)(=O)CC(=O)c1[c]c(N)ccc1 + [H],112.8